Computed enthalpies of isomers (isolated molecules, 298.15 K)

C10H16O2S (±0.6 kcal/mol):

isomer: ΔH relative to the lowest isomer listed (kcal/mol)
- CSc1cc(CO)c(C(C)(C)C)o1: 0.0
- CS(=O)(=O)/C=C(/C1CCC1)C1CC1: 41.9
- C=C[C@@H](OC/C=C/[S@@](C)=O)C1CC1: 60.4
- CCC(Cc1cccs1)(OC)OC: 1.8

C13H12O (±0.2 kcal/mol):

- CC#C[C@@H](C=O)/C=C\c1ccccc1: 2.0
- CC#C[C@@H](C=O)/C=C/c1ccccc1: 0.0

C8H16N2O3 (±0.2 kcal/mol):

- NN[C@@H]1CCCC[C@](O)(C(=O)O)C1: 1.0
- NN[C@@H]1CCCC[C@@](O)(C(=O)O)C1: 0.0

C4H6F3NO2 (±0.2 kcal/mol):

- CO[N@@]1C[C@H]1OC(F)(F)F: 3.6
- CO[N@@]1C[C@@H]1OC(F)(F)F: 0.0

C12H13NO3 (±0.3 kcal/mol):

- CC(=O)/C=C\C(=O)OCc1ccc(N)cc1: 3.5
- CC(=O)/C=C/C(=O)OCc1ccc(N)cc1: 0.0

C14H20N4O4S (±0.3 kcal/mol):

- CN[C@@]1(CCOCC=O)CCSC[C@@H]1Oc1ncnnc1C=O: 0.0
- CN[C@@]1(CCOCC=O)CCSC[C@H]1Oc1ncnnc1C=O: 0.5

C7H15NO3S (±0.2 kcal/mol):

- C[C@@H]1CC[C@H](O)N[C@H]1S(C)(=O)=O: 0.5
- C[C@@H]1CC[C@@H](O)N[C@@H]1S(C)(=O)=O: 2.1
- C[C@@H]1CC[C@H](O)N[C@@H]1S(C)(=O)=O: 0.0
- C[C@@H]1CC[C@@H](O)N[C@H]1S(C)(=O)=O: 0.7

C3H5NO (±0.15 kcal/mol):

- C=C/C=N/O: 0.0
- C=C/C=N\O: 0.9